Geometry, computed (isolated molecules, Å, at the energy minimum):

32
C8H12BN5O4SSi
H -1.311 -2.970 1.292
N -3.265 1.090 -1.024
H 2.758 -2.576 -0.149
H 0.279 -1.378 -2.323
O 0.870 1.278 -3.323
H 0.077 -2.706 2.357
H 1.226 2.574 -0.443
O -1.084 3.617 2.795
H -1.216 -2.035 -1.656
O 1.546 2.275 -1.305
H 1.741 1.573 -3.601
C -1.120 0.566 -0.310
Si 0.477 -1.726 0.133
C 0.154 0.446 1.738
C -0.128 -2.073 -1.588
N -0.177 -0.091 0.534
C 2.327 -1.631 0.186
C -2.523 0.489 -0.116
S -2.275 1.745 -2.161
C -0.221 -2.951 1.339
H 0.186 -3.080 -1.871
N -1.053 2.264 2.938
N -0.299 3.978 1.727
C -0.283 1.865 1.975
H -3.000 -0.019 0.712
B 0.609 1.633 -2.038
C -0.806 1.268 -1.456
H 2.683 -1.430 1.195
O 0.815 -0.123 2.584
H 2.694 -0.843 -0.474
N 0.182 2.928 1.226
H 0.139 -3.954 1.106
SMILES: C[Si](C)(C)N(C(=O)c1nnon1)c1cnsc1B(O)O